Heats of reaction, computed (gas phase, 298.15 K, ±3 kJ/mol):

{"reaction": "C#C + CCOC(=O)C(O)Cl = C#CCOC(=O)C(O)Cl + C", "type": "reverse of the exchange of groups with methane", "heat_of_reaction_kj_per_mol": -5, "gibbs_energy_of_reaction_kj_per_mol": -6}
{"reaction": "CC + O=CNc1nc(Br)co1 = CC(=O)Nc1nc(Br)co1 + C", "type": "reverse of the exchange of groups with methane", "heat_of_reaction_kj_per_mol": -38, "gibbs_energy_of_reaction_kj_per_mol": -33}
{"reaction": "CSCCC(O)c1cccc(S)c1 = CSCC=Cc1cccc(S)c1 + O", "type": "reverse of the addition of water to the C=C bond", "heat_of_reaction_kj_per_mol": 30, "gibbs_energy_of_reaction_kj_per_mol": -18}
{"reaction": "CP(C)Cc1cc(B(O)O)cc([N+](=O)[O-])c1 + O = CP(C)Cc1cccc(B(O)O)c1 + O[N+](=O)[O-]", "type": "reverse of the nitration of the aromatic ring with nitric acid", "heat_of_reaction_kj_per_mol": 130, "gibbs_energy_of_reaction_kj_per_mol": 124}
{"reaction": "CC(Br)c1ncc(-c2ccccc2)cn1 = C=Cc1ncc(-c2ccccc2)cn1 + Br", "type": "reverse of the addition of hydrogen bromide to the C=C bond", "heat_of_reaction_kj_per_mol": 65, "gibbs_energy_of_reaction_kj_per_mol": 20}
{"reaction": "CC(=O)Nc1c(N(C)C)oc(OC(C)=O)c1[N+](=O)[O-] + O = CC(=O)Nc1cc(OC(C)=O)oc1N(C)C + O[N+](=O)[O-]", "type": "reverse of the nitration of the aromatic ring with nitric acid", "heat_of_reaction_kj_per_mol": 113, "gibbs_energy_of_reaction_kj_per_mol": 102}